## Reaction energies, calculated (gas phase, 298.15 K, ±0.7 kcal/mol)

{"reaction": "CC(=O)OOC(=O)C[Si](C)(C)C + hydrogen ([H][H]) → acetic acid (CC(=O)O) + C[Si](C)(C)CC(=O)O", "type": "reduction of the peroxide with hydrogen", "reaction_enthalpy_kcal_per_mol": -77.7}
{"reaction": "CC(=O)OOC(=O)C[Si](C)(C)C + chlorine (ClCl) → CC(=O)OOC(=O)C[Si](C)(C)CCl + hydrogen chloride (Cl)", "type": "chlorination of a saturated carbon", "reaction_enthalpy_kcal_per_mol": -25.1}
{"reaction": "CC(=O)OOC(=O)C[Si](C)(C)C + chlorine (ClCl) → C[Si](C)(C)CC(=O)OOC(=O)CCl + hydrogen chloride (Cl)", "type": "chlorination of a saturated carbon", "reaction_enthalpy_kcal_per_mol": -21.8}
{"reaction": "CC(=O)OOC(=O)C[Si](C)(C)C + methane (C) → ethane (CC) + C[Si](C)(C)CC(=O)OOC=O", "type": "exchange of groups with methane", "reaction_enthalpy_kcal_per_mol": 11.0}